Geometry (computed, isolated molecules, Å, at the energy minimum)

23
C8H11BrO3
C 0.0990 -1.5765 -0.6763
H -1.5794 2.1500 0.2708
C 0.2398 2.2062 1.4340
C 1.3524 0.5212 -0.0642
H 1.7709 -0.0091 0.7918
C 1.1873 1.9916 0.2694
O -0.8942 -1.9967 -1.4665
O 0.9543 -2.2893 -0.2219
H -0.4134 0.3892 -1.3136
C -1.0036 0.1577 0.7106
H 0.8527 2.5503 -0.6039
H -1.7846 -3.5989 -2.3041
H 0.6536 1.7221 2.3204
C -0.0078 -0.0932 -0.4200
H -1.0506 -3.9186 -0.7071
H -0.0128 -3.7547 -2.1354
H -1.8098 1.6736 1.9596
Br 2.9289 2.7619 0.6935
O -1.6061 -0.7364 1.2551
H 2.0447 0.3909 -0.8940
C -1.1346 1.6072 1.1099
H 0.1441 3.2676 1.6550
C -0.9308 -3.4162 -1.6630
SMILES: COC(=O)[C@@H]1C[C@H](Br)CCC1=O

38
C14H16FN5O2
C 2.3528 1.8821 -1.8741
H 4.3268 4.0235 -0.7388
C 0.7745 -0.4096 -0.9181
C 1.6952 -1.4314 1.0498
H -3.4424 -0.6267 -2.0227
C -1.5113 1.2888 -1.9339
C -0.4884 -0.3868 -0.2976
N 1.7967 0.9484 -2.7417
C 3.5369 2.5525 -2.0607
H -2.1421 1.5710 0.7022
H -2.4635 1.7637 -2.1705
H -0.7497 -1.9240 5.3752
C -1.7678 0.1736 -0.9171
H -1.9088 -1.4256 -2.3905
H -0.8454 2.0502 -1.5273
C 1.0580 0.0333 -2.3010
F 0.5086 -0.7783 -3.2158
H -2.3702 -2.4086 4.7989
C -2.6502 0.7512 0.1935
H -1.1037 0.9223 -2.8733
O 1.0953 -2.4368 3.6021
C 0.4081 -1.4112 1.5683
H -0.9852 -3.5310 4.6705
H -2.9038 -0.0020 0.9334
H 2.8427 -0.9236 -0.6926
N 1.7712 2.3347 -0.7252
C 1.8674 -0.9235 -0.2241
H -3.5666 1.1389 -0.2522
N 3.6102 3.3650 -0.9863
H -2.7400 -1.7639 -0.8631
C 0.1935 -1.9874 2.9360
N -0.6394 -0.9054 0.9236
N 2.5400 3.2382 -0.1912
C -2.5076 -0.9878 -1.5921
O -1.0781 -1.9511 3.3259
H 2.5075 -1.8395 1.6304
C -1.3029 -2.4924 4.6321
H 4.2816 2.5092 -2.8321
SMILES: COC(=O)c1ccc(/C(F)=N\c2c[nH]nn2)c(C(C)(C)C)n1

31
C15H11BrFN3
N 0.6657 0.4518 1.1684
H -0.9604 1.2811 -0.8182
C -2.4616 -1.5006 1.4445
C 2.2957 2.3532 -1.6506
C 2.3844 -0.2212 -2.6340
Br 2.2686 4.1363 -1.0065
N -0.3865 -1.4568 2.7133
C -2.9078 -2.5059 2.3103
C -3.2139 -0.9721 0.3684
H 2.4151 -1.2330 -3.0114
H 1.0729 0.0575 1.9994
C -0.5933 0.0294 0.8783
C -1.3568 0.5185 -0.1640
H -4.2062 -1.3501 0.1701
C 1.8752 0.0257 -1.3649
H 3.2458 0.6461 -4.4028
C -2.6544 0.0138 -0.4014
C 1.2673 1.5930 0.5370
H 3.1680 2.9592 -3.5092
N -0.8223 -2.3984 3.5141
H -3.2167 0.4246 -1.2286
C 2.8499 0.8298 -3.4145
C 1.8193 1.3183 -0.8475
H 2.0734 1.9497 1.1782
C -1.1580 -1.0071 1.7048
H 1.5101 -0.7888 -0.7550
C -2.0403 -2.8900 3.2995
H 0.5435 2.4109 0.4726
H -3.8820 -2.9622 2.2152
C 2.8077 2.1281 -2.9212
F -2.4023 -3.8409 4.1555
SMILES: Fc1cc2cccc(NCc3ccccc3Br)c2nn1